Isomers of C11H15ClN2O2S (computed, gas phase, 298.15 K, from a machine-learned potential, ±0.3 kcal/mol)

{"isomer": "C[C@@](Cl)(c1cc(C(N)=O)co1)[C@H]1C[C@@H](S)CN1", "delta_h_relative_to_the_lowest_isomer_listed_kcal_per_mol": 0.0}
{"isomer": "C[C@@](Cl)(c1cc(C(N)=O)co1)[C@@H]1C[C@H](S)CN1", "delta_h_relative_to_the_lowest_isomer_listed_kcal_per_mol": 0.0}
{"isomer": "C[C@@](Cl)(c1cc(C(N)=O)co1)[C@H]1C[C@H](S)CN1", "delta_h_relative_to_the_lowest_isomer_listed_kcal_per_mol": 0.1}
{"isomer": "C[C@@](Cl)(c1cc(C(N)=O)co1)[C@@H]1C[C@@H](S)CN1", "delta_h_relative_to_the_lowest_isomer_listed_kcal_per_mol": 0.5}